**Calculated enthalpies of homolysis (isolated molecules, 298.15 K, some bonds left out, machine-learned potential, ±0.5 kcal/mol)**

Cc1cocc1C(F)(F)F:

bond: radicals formed; enthalpy of homolysis (kcal/mol)
C-H: [CH2]c1cocc1C(F)(F)F + [H]; 91.6
C-C: [CH3] + FC(F)(F)c1[c]coc1; 112.7
C-C: Cc1[c]coc1 + F[C](F)F; 117.9
C-H: Cc1[c]occ1C(F)(F)F + [H]; 120.7
C-H: Cc1co[c]c1C(F)(F)F + [H]; 120.9
C-F: Cc1cocc1[C](F)F + [F]; 121.6

O=C(CC(F)(F)F)NCO:

C-C: O=[C]NCO + [CH2]C(F)(F)F; 89.2
C-O: [CH2]NC(=O)CC(F)(F)F + [OH]; 92.8
C-H: O=C(CC(F)(F)F)N[CH]O + [H]; 93.4
C-C: [CH2]C(=O)NCO + F[C](F)F; 94.5
C-N: O=[C]CC(F)(F)F + [NH]CO; 99.0
C-N: [NH]C(=O)CC(F)(F)F + [CH2]O; 99.5
C-H: O=C([CH]C(F)(F)F)NCO + [H]; 100.1
O-H: [O]CNC(=O)CC(F)(F)F + [H]; 107.8
N-H: O=C(CC(F)(F)F)[N]CO + [H]; 110.1
C-F: O=C(C[C](F)F)NCO + [F]; 126.4

ON=CC1CNCN1:

N-O: [OH] + [N]=CC1CNCN1; 61.9
C-H: ON=C[C]1CNCN1 + [H]; 75.5
O-H: [O]N=CC1CNCN1 + [H]; 84.3
C-C: [CH]=NO + [CH]1CNCN1; 90.7
C-H: ON=CC1CN[CH]N1 + [H]; 91.0
N-H: ON=CC1C[N]CN1 + [H]; 93.2
N-H: ON=CC1CNC[N]1 + [H]; 93.7
C-H: ON=CC1[CH]NCN1 + [H]; 93.9
C-H: ON=[C]C1CNCN1 + [H]; 104.7

Cc1cc(COC2CCCSC2)c(C#Cc2ccnnc2)c(N)n1:

C-O: [CH2]c1cc(C)nc(N)c1C#Cc1ccnnc1 + [O]C1CCCSC1; 73.6
C-O: Cc1cc(C[O])c(C#Cc2ccnnc2)c(N)n1 + [CH]1CCCSC1; 86.5
C-H: [CH2]c1cc(COC2CCCSC2)c(C#Cc2ccnnc2)c(N)n1 + [H]; 89.7
C-H: Cc1cc(COC2[CH]SCCC2)c(C#Cc2ccnnc2)c(N)n1 + [H]; 93.5
C-H: Cc1cc(COC2CC[CH]SC2)c(C#Cc2ccnnc2)c(N)n1 + [H]; 93.7
C-H: Cc1cc(CO[C]2CCCSC2)c(C#Cc2ccnnc2)c(N)n1 + [H]; 94.1
N-H: Cc1cc(COC2CCCSC2)c(C#Cc2ccnnc2)c([NH])n1 + [H]; 95.6
C-H: Cc1cc(COC2C[CH]CSC2)c(C#Cc2ccnnc2)c(N)n1 + [H]; 98.0
C-H: Cc1cc(COC2[CH]CCSC2)c(C#Cc2ccnnc2)c(N)n1 + [H]; 100.2
C-C: Cc1c[c]c(C#Cc2ccnnc2)c(N)n1 + [CH2]OC1CCCSC1; 100.5
C-C: [CH3] + Nc1n[c]cc(COC2CCCSC2)c1C#Cc1ccnnc1; 100.7
C-N: Cc1cc(COC2CCCSC2)c(C#Cc2ccnnc2)[c]n1 + [NH2]; 107.8
C-H: Cc1cc(COC2CCCSC2)c(C#Cc2c[c]nnc2)c(N)n1 + [H]; 108.9
C-H: Cc1cc(COC2CCCSC2)c(C#Cc2[c]nncc2)c(N)n1 + [H]; 109.0
C-H: Cc1cc(COC2CCCSC2)c(C#Cc2[c]cnnc2)c(N)n1 + [H]; 112.3
C-H: Cc1[c]c(COC2CCCSC2)c(C#Cc2ccnnc2)c(N)n1 + [H]; 114.4
C-C: [C]#Cc1c(COC2CCCSC2)cc(C)nc1N + [c]1ccnnc1; 128.7
C-C: Cc1cc(COC2CCCSC2)[c]c(N)n1 + [C]#Cc1ccnnc1; 146.1